## Reaction enthalpies from bond strengths (calculated, gas phase, 298.15 K, bond dissociation enthalpies in kJ/mol, ±2 kJ/mol)

COc1ccc(C(F)(F)F)nn1 + [H][H] (hydrogen) → CO (methanol) + FC(F)(F)c1cccnn1; broken O-C in COc1ccc(C(F)(F)F)nn1 447.1, H-H in [H][H] (hydrogen) 435.4; formed O-H in CO (methanol) 438.1, C-H in FC(F)(F)c1cccnn1 460.0; ΔH 882.5 - 898.1 = -15.6 kJ/mol

CCCOC(=O)CCC + BrBr (bromine) → Br (hydrogen bromide) + CCCC(=O)OCC(C)Br; broken H-C in CCCOC(=O)CCC 417.0, Br-Br in BrBr (bromine) 192.5; formed H-Br in Br (hydrogen bromide) 364.7, C-Br in CCCC(=O)OCC(C)Br 297.8; ΔH 609.5 - 662.5 = -53.0 kJ/mol

CSC1CCC1C(C)(C)C + CCl (chloromethane) → CC(C)(C)C (neopentane) + CSC1CCC1Cl; broken C-C in CSC1CCC1C(C)(C)C 365.3, C-Cl in CCl (chloromethane) 349.7; formed C-C in CC(C)(C)C (neopentane) 366.4, C-Cl in CSC1CCC1Cl 363.6; ΔH 715.0 - 730.0 = -15.0 kJ/mol